Geometry (computed, isolated molecules, Å, at the energy minimum):

**COC[C@@H](F)S, C3H7FOS**

Rotational constants (GHz): 4.060, 2.033, 1.748

13
COC[C@@H](F)S
H -1.0654 0.1842 -1.2693
H -2.2286 0.1172 0.9439
C -1.1597 -0.0696 0.8410
H -0.9673 1.6927 -0.3304
F -1.0116 -1.4413 0.6536
O 0.7690 0.6955 -0.4804
S -0.3935 0.4621 2.3695
C 1.3480 -0.5143 -0.9458
H 0.8524 -0.8500 -1.8597
H 0.8121 0.6652 1.8229
C -0.6304 0.6590 -0.3834
H 2.3891 -0.2946 -1.1616
H 1.2859 -1.3062 -0.2004

**O=C1O[C@@H](C(F)(F)F)C[C@H]1S, C5H5F3O2S**

Rotational constants (GHz): 1.894, 0.577, 0.500

16
O=C1O[C@@H](C(F)(F)F)C[C@H]1S
C 1.5038 -1.4495 0.7437
O -0.8087 -0.8882 0.7488
S -1.2685 1.6325 -2.1463
C -1.6208 -0.1071 -0.0180
F 2.7378 -0.9348 0.8043
H -1.0779 1.9157 0.2356
C 0.4960 -0.3219 0.8299
F 1.3975 -2.1292 -0.3944
C -0.8430 1.1175 -0.4717
H 1.2921 1.4881 -0.0977
H 0.9328 0.1676 -1.2257
F 1.3664 -2.3064 1.7502
H 0.6208 0.1490 1.8060
O -2.7587 -0.3825 -0.2333
H -2.5754 1.3717 -2.0113
C 0.6057 0.6774 -0.3201